Isomers (calculated, gas phase, 298.15 K, ±0.2 kcal/mol):

C8H14FN3OSi:

isomer: relative enthalpy (kcal/mol)
C[Si](C)(C)CO/N=C/c1cn[nH]c1F: 0.9
C[Si](C)(C)CO/N=C\c1cn[nH]c1F: 0.0

C7H12O2:

C=C(C)[C@H](O)/C=C/OC: 0.0
C=C(C)[C@H](O)/C=C\OC: 2.1